Bonds broken and formed, computed (gas phase, 298.15 K, bond dissociation enthalpies in kcal/mol, machine-learned potential, ±0.5 kcal/mol):

Cc1cccc(NCC#N)c1 + hydrogen ([H][H]) → hydrogen cyanide (C#N) + CNc1cccc(C)c1
Broken: C-C in Cc1cccc(NCC#N)c1 108.8, H-H in hydrogen ([H][H]) 104.1
Formed: C-H in hydrogen cyanide (C#N) 126.3, C-H in CNc1cccc(C)c1 91.3
ΔH = 212.9 - 217.6 = -4.7 kcal/mol